## Enthalpies of isomers (calculated, gas phase, 298.15 K)

### C8H11N3O4S (±0.3 kcal/mol)

isomer	enthalpy above the lowest of these (kcal/mol)
CO/N=C\CS(=O)(=O)[C@H]1CCc2nonc21	0.0
CO/N=C/CS(=O)(=O)[C@H]1CCc2nonc21	0.6

### C5H5NO3 (±0.19 kcal/mol)

isomer	enthalpy above the lowest of these (kcal/mol)
C#C/C=C\OC[N+](=O)[O-]	0.0
C#C/C=C/OC[N+](=O)[O-]	0.2

### C12H14N2O (±0.7 kcal/mol)

isomer	enthalpy above the lowest of these (kcal/mol)
CCc1cc2cccc(NC(C)=O)c2[nH]1	0.0
Cc1ccc(-c2cc(CCO)n[nH]2)cc1	28.1
C=CC[C@](N)(O)Cc1ccc(C#N)cc1	33.5
C=C(CC)c1n[nH]c2c(OC)cccc12	47.0
C#C[C@H](N)C(=O)NCCc1ccccc1	54.0

### C11H19BN4O2 (±0.3 kcal/mol)

isomer	enthalpy above the lowest of these (kcal/mol)
CC(C)[C@]1(B(O)O)c2ncnnc2C[C@@H](N)[C@H]1C	0.0
CC(C)[C@]1(B(O)O)c2ncnnc2C[C@@H](N)[C@@H]1C	2.4
CC(C)[C@]1(B(O)O)c2ncnnc2C[C@H](N)[C@@H]1C	3.4
CC(C)[C@]1(B(O)O)c2ncnnc2C[C@H](N)[C@H]1C	6.1

### C6H11BrO3S (±0.5 kcal/mol)

isomer	enthalpy above the lowest of these (kcal/mol)
CC(=O)OCC[C@H](Br)[S@@](C)=O	0.0
CS(=O)(=O)[C@H]1CCC[C@H](Br)O1	0.3
COC(=O)CC[C@H](Br)[S@@](C)=O	3.3
COC(=O)[C@H](Br)CC[S@](C)=O	4.9
CS(=O)(=O)CC[C@H](Br)[C@H]1CO1	24.4

### C16H27N5OS (±0.3 kcal/mol)

isomer	enthalpy above the lowest of these (kcal/mol)
C#C[C@H]1C[C@@H](Cc2nnsn2)O[C@@](C(C)C)(N(C)CN(C)C)C1	0.0
C#C[C@H]1C[C@H](Cc2nnsn2)O[C@](C(C)C)(N(C)CN(C)C)C1	0.8

### C12H17F3N4O4S (±0.3 kcal/mol)

isomer	enthalpy above the lowest of these (kcal/mol)
CC[C@H](CO)ON(c1nncc2c1CNCS2)[C@H](O)OC(F)(F)F	0.0
CC[C@H](CO)ON(c1nncc2c1CNCS2)[C@@H](O)OC(F)(F)F	0.8

### C9H14O (±0.2 kcal/mol)

isomer	enthalpy above the lowest of these (kcal/mol)
C#C[C@H]1C[C@@H](C)CC[C@@H]1O	0.0
C#C[C@H]1C[C@@H](C)CC[C@H]1O	0.4
C#C[C@H]1C[C@H](C)CC[C@H]1O	0.6
C#C[C@H]1C[C@H](C)CC[C@@H]1O	1.7